**Conformers, computed (isolated molecules, atoms numbered as in the SMILES, hydrogens last, machine-learned potential, ±0.004 eV)**

CC(=O)N/C=C/C=C/C=C\[Si](C)(C)C

| conformer | shape | ΔE (eV) |
| --- | --- | --- |
| 1 | C1-C2-N4-C5 178°; C2-N4-C5-C6 -180°; C5-C6-C7-C8 -180°; C7-C8-C9-C10 -180°; C9-C10-Si11-C12 61° | 0.000 |
| 2 | C1-C2-N4-C5 0°; C2-N4-C5-C6 -180°; C5-C6-C7-C8 -180°; C7-C8-C9-C10 180°; C9-C10-Si11-C12 -180° | 0.059 |
| 3 | C1-C2-N4-C5 177°; C2-N4-C5-C6 2°; C5-C6-C7-C8 -180°; C7-C8-C9-C10 -180°; C9-C10-Si11-C12 61° | 0.078 |
| 4 | C1-C2-N4-C5 179°; C2-N4-C5-C6 177°; C5-C6-C7-C8 -26°; C7-C8-C9-C10 -180°; C9-C10-Si11-C12 61° | 0.129 |
| 5 | C1-C2-N4-C5 -180°; C2-N4-C5-C6 -179°; C5-C6-C7-C8 18°; C7-C8-C9-C10 178°; C9-C10-Si11-C12 -60° | 0.130 |

CC(=O)N/C=C/C=C\C=C\[Si](C)(C)C

| conformer | shape | ΔE (eV) |
| --- | --- | --- |
| 1 | C1-C2-N4-C5 -179°; C2-N4-C5-C6 -180°; C5-C6-C7-C8 -180°; C7-C8-C9-C10 -180°; C9-C10-Si11-C12 121° | 0.000 |
| 2 | C1-C2-N4-C5 0°; C2-N4-C5-C6 179°; C5-C6-C7-C8 179°; C7-C8-C9-C10 180°; C9-C10-Si11-C12 0° | 0.051 |
| 3 | C1-C2-N4-C5 0°; C2-N4-C5-C6 180°; C5-C6-C7-C8 -180°; C7-C8-C9-C10 179°; C9-C10-Si11-C12 -172° | 0.101 |
| 4 | C1-C2-N4-C5 -176°; C2-N4-C5-C6 178°; C5-C6-C7-C8 -178°; C7-C8-C9-C10 43°; C9-C10-Si11-C12 127° | 0.133 |

CC(=O)N/C=C/C=C/C=C/c1ccc(C#N)cc1

| conformer | shape | ΔE (eV) |
| --- | --- | --- |
| 1 | C1-C2-N4-C5 180°; C2-N4-C5-C6 180°; C5-C6-C7-C8 -180°; C7-C8-C9-C10 -180°; C9-C10-C11-C12 178° | 0.000 |
| 2 | C1-C2-N4-C5 0°; C2-N4-C5-C6 179°; C5-C6-C7-C8 -180°; C7-C8-C9-C10 -179°; C9-C10-C11-C12 5° | 0.064 |
| 3 | C1-C2-N4-C5 177°; C2-N4-C5-C6 1°; C5-C6-C7-C8 180°; C7-C8-C9-C10 -180°; C9-C10-C11-C12 0° | 0.075 |
| 4 | C1-C2-N4-C5 179°; C2-N4-C5-C6 -179°; C5-C6-C7-C8 -180°; C7-C8-C9-C10 -12°; C9-C10-C11-C12 3° | 0.149 |
| 5 | C1-C2-N4-C5 0°; C2-N4-C5-C6 179°; C5-C6-C7-C8 -179°; C7-C8-C9-C10 28°; C9-C10-C11-C12 11° | 0.212 |

CC(=O)N/C=C/C=C/C=C\c1ccc(C#N)cc1

| conformer | shape | ΔE (eV) |
| --- | --- | --- |
| 1 | C1-C2-N4-C5 -178°; C2-N4-C5-C6 -179°; C5-C6-C7-C8 -180°; C7-C8-C9-C10 177°; C9-C10-C11-C12 142° | 0.000 |
| 2 | C1-C2-N4-C5 178°; C2-N4-C5-C6 -179°; C5-C6-C7-C8 -180°; C7-C8-C9-C10 178°; C9-C10-C11-C12 -40° | 0.000 |
| 3 | C1-C2-N4-C5 0°; C2-N4-C5-C6 -178°; C5-C6-C7-C8 -179°; C7-C8-C9-C10 178°; C9-C10-C11-C12 -40° | 0.065 |
| 4 | C1-C2-N4-C5 -177°; C2-N4-C5-C6 -3°; C5-C6-C7-C8 179°; C7-C8-C9-C10 -177°; C9-C10-C11-C12 -144° | 0.079 |
| 5 | C1-C2-N4-C5 178°; C2-N4-C5-C6 -179°; C5-C6-C7-C8 179°; C7-C8-C9-C10 38°; C9-C10-C11-C12 42° | 0.178 |

CC(=O)N/C=C/C=C\C=C\c1ccc(C#N)cc1

| conformer | shape | ΔE (eV) |
| --- | --- | --- |
| 1 | C1-C2-N4-C5 -178°; C2-N4-C5-C6 -180°; C5-C6-C7-C8 -179°; C7-C8-C9-C10 -180°; C9-C10-C11-C12 10° | 0.000 |
| 2 | C1-C2-N4-C5 -177°; C2-N4-C5-C6 179°; C5-C6-C7-C8 179°; C7-C8-C9-C10 -179°; C9-C10-C11-C12 0° | 0.000 |
| 3 | C1-C2-N4-C5 -177°; C2-N4-C5-C6 -1°; C5-C6-C7-C8 180°; C7-C8-C9-C10 180°; C9-C10-C11-C12 -179° | 0.042 |
| 4 | C1-C2-N4-C5 0°; C2-N4-C5-C6 179°; C5-C6-C7-C8 -180°; C7-C8-C9-C10 -179°; C9-C10-C11-C12 8° | 0.059 |
| 5 | C1-C2-N4-C5 -177°; C2-N4-C5-C6 -171°; C5-C6-C7-C8 -34°; C7-C8-C9-C10 170°; C9-C10-C11-C12 20° | 0.110 |

CC(=O)N/C=C/C=C/C=C/c1ccc(F)cc1

| conformer | shape | ΔE (eV) |
| --- | --- | --- |
| 1 | C1-C2-N4-C5 -178°; C2-N4-C5-C6 -180°; C5-C6-C7-C8 -180°; C7-C8-C9-C10 180°; C9-C10-C11-C12 179° | 0.000 |
| 2 | C1-C2-N4-C5 178°; C2-N4-C5-C6 -179°; C5-C6-C7-C8 -179°; C7-C8-C9-C10 -179°; C9-C10-C11-C12 3° | 0.001 |
| 3 | C1-C2-N4-C5 0°; C2-N4-C5-C6 179°; C5-C6-C7-C8 179°; C7-C8-C9-C10 179°; C9-C10-C11-C12 -7° | 0.060 |
| 4 | C1-C2-N4-C5 -178°; C2-N4-C5-C6 179°; C5-C6-C7-C8 179°; C7-C8-C9-C10 -24°; C9-C10-C11-C12 165° | 0.146 |
| 5 | C1-C2-N4-C5 178°; C2-N4-C5-C6 -179°; C5-C6-C7-C8 -180°; C7-C8-C9-C10 -14°; C9-C10-C11-C12 5° | 0.150 |